**Proton affinities, computed (isolated molecules, 298.15 K, from a machine-learned potential, ±0.6 kcal/mol)**

C[Si](C)(C)CSCc1ccc(F)cc1:

| ion formed | atom | proton affinity (kcal/mol) |
| --- | --- | --- |
| C[Si](C)(C)C[SH+]Cc1ccc(F)cc1 | S | 209.8 |

C[Si](C)(C)CSCc1cccs1:

| ion formed | atom | proton affinity (kcal/mol) |
| --- | --- | --- |
| C[Si](C)(C)C[SH+]Cc1cccs1 | S | 209.9 |